Heats of reaction (calculated, isolated molecules, 298.15 K, ±0.6 kcal/mol):

reaction	heat of reaction (kcal/mol)	Gibbs energy of reaction (kcal/mol)
C#CCCSSC + methane, C -> propyne, C#CC + CCSSC	2.0	0.8
C#CCCSSC + methane, C -> acetylene, C#C + CCCSSC	6.9	6.9
C#CCCSSC + chlorine, ClCl -> C#CCC(Cl)SSC + hydrogen chloride, Cl	-28.1	-27.0
C#CCCSSC + hydrogen, [H][H] -> C#CCCS + methanethiol, CS	-4.5	-7.7
C#CCCSSC + chlorine, ClCl -> C#CC(Cl)CSSC + hydrogen chloride, Cl	-26.2	-25.5
C#CCCSSC + hydrogen, [H][H] -> C=CCCSSC	-40.0	-31.3
CCC(Cl)CC(=O)O + chlorine, ClCl -> CCC(Cl)C(Cl)C(=O)O + hydrogen chloride, Cl	-24.5	-23.8
CCC(Cl)CC(=O)O -> CC=CCC(=O)O + hydrogen chloride, Cl	15.5	4.2
CCC(Cl)CC(=O)O + water, O -> CCC(O)CC(=O)O + hydrogen chloride, Cl	2.6	3.4
CCC(Cl)CC(=O)O + methane, C -> acetic acid, CC(=O)O + CCC(C)Cl	1.4	-1.1
CCC(Cl)CC(=O)O -> CCC(C)Cl + carbon dioxide, O=C=O	-7.7	-18.2
CCC(Cl)CC(=O)O + methanol, CO -> CCC(Cl)CC(=O)OC + water, O	-5.1	-3.8
CCC(Cl)CC(=O)O + chlorine, ClCl -> CCC(Cl)(Cl)CC(=O)O + hydrogen chloride, Cl	-26.1	-24.9
CCC(Cl)CC(=O)O + methane, C -> propane, CCC + O=C(O)CCCl	6.2	4.0